Calculated reaction thermochemistry (gas phase, 298.15 K, ±0.6 kcal/mol)

reaction	type	heat of reaction (kcal/mol)	Gibbs energy of reaction (kcal/mol)
CCN1CCCCC1=O + C → CC + CN1CCCCC1=O	exchange of groups with methane	4.4	3.2